Bond lengths and angles (calculated, isolated molecules, atoms numbered as in the SMILES, hydrogens last)

O=C[C@H](O)/C=C\C(F)F

| bond | length (Å) |
| --- | --- |
| O1=C2 | 1.207 |
| C2-C3 | 1.520 |
| C3-O4 | 1.400 |
| C3-C5 | 1.506 |
| C5=C6 | 1.333 |
| C6-C7 | 1.492 |
| C7-F8 | 1.359 |
| C7-F9 | 1.363 |
| C2-H10 | 1.098 |
| C3-H11 | 1.093 |
| O4-H12 | 0.967 |
| C5-H13 | 1.083 |
| C6-H14 | 1.081 |
| C7-H15 | 1.090 |

| angle | value (degrees) |
| --- | --- |
| O1-C2-C3 | 120.8 |
| C2-C3-O4 | 109.9 |
| C2-C3-C5 | 109.1 |
| O4-C3-C5 | 109.8 |
| C3-C5-C6 | 128.6 |
| C5-C6-C7 | 126.8 |
| C6-C7-F8 | 109.3 |
| C6-C7-F9 | 111.8 |
| F8-C7-F9 | 107.0 |

O=C[C@H](O)/C=C/[C@H]1CO1

| bond | length (Å) |
| --- | --- |
| O1=C2 | 1.207 |
| C2-C3 | 1.515 |
| C3-O4 | 1.396 |
| C3-C5 | 1.503 |
| C5=C6 | 1.330 |
| C6-C7 | 1.478 |
| C7-C8 | 1.468 |
| C8-O9 | 1.429 |
| O9-C7 | 1.426 |
| C2-H10 | 1.100 |
| C3-H11 | 1.100 |
| O4-H12 | 0.967 |
| C5-H13 | 1.084 |
| C6-H14 | 1.082 |
| C7-H15 | 1.085 |
| C8-H16 | 1.082 |
| C8-H17 | 1.082 |

| angle | value (degrees) |
| --- | --- |
| O1-C2-C3 | 121.5 |
| C2-C3-O4 | 110.1 |
| C2-C3-C5 | 108.9 |
| O4-C3-C5 | 113.0 |
| C3-C5-C6 | 123.2 |
| C5-C6-C7 | 122.8 |
| C6-C7-C8 | 121.4 |
| C6-C7-O9 | 116.8 |
| C8-C7-O9 | 59.2 |
| C7-C8-O9 | 58.9 |
| C8-O9-C7 | 61.9 |

O=C[C@H](O)/C=C/[C@@H]1CO1

| bond | length (Å) |
| --- | --- |
| O1=C2 | 1.207 |
| C2-C3 | 1.514 |
| C3-O4 | 1.396 |
| C3-C5 | 1.503 |
| C5=C6 | 1.330 |
| C6-C7 | 1.478 |
| C7-C8 | 1.468 |
| C8-O9 | 1.429 |
| O9-C7 | 1.425 |
| C2-H10 | 1.101 |
| C3-H11 | 1.100 |
| O4-H12 | 0.967 |
| C5-H13 | 1.084 |
| C6-H14 | 1.082 |
| C7-H15 | 1.085 |
| C8-H16 | 1.082 |
| C8-H17 | 1.082 |

| angle | value (degrees) |
| --- | --- |
| O1-C2-C3 | 121.5 |
| C2-C3-O4 | 110.2 |
| C2-C3-C5 | 109.0 |
| O4-C3-C5 | 113.0 |
| C3-C5-C6 | 123.2 |
| C5-C6-C7 | 122.7 |
| C6-C7-C8 | 121.5 |
| C6-C7-O9 | 116.9 |
| C8-C7-O9 | 59.2 |
| C7-C8-O9 | 58.9 |
| C8-O9-C7 | 61.9 |

O=C[C@H](O)/C=C\[C@@H]1CO1

| bond | length (Å) |
| --- | --- |
| O1=C2 | 1.208 |
| C2-C3 | 1.517 |
| C3-O4 | 1.403 |
| C3-C5 | 1.507 |
| C5=C6 | 1.334 |
| C6-C7 | 1.481 |
| C7-C8 | 1.466 |
| C8-O9 | 1.430 |
| O9-C7 | 1.430 |
| C2-H10 | 1.098 |
| C3-H11 | 1.092 |
| O4-H12 | 0.967 |
| C5-H13 | 1.083 |
| C6-H14 | 1.084 |
| C7-H15 | 1.085 |
| C8-H16 | 1.083 |
| C8-H17 | 1.081 |

| angle | value (degrees) |
| --- | --- |
| O1-C2-C3 | 121.2 |
| C2-C3-O4 | 109.8 |
| C2-C3-C5 | 109.3 |
| O4-C3-C5 | 110.0 |
| C3-C5-C6 | 127.2 |
| C5-C6-C7 | 126.3 |
| C6-C7-C8 | 121.3 |
| C6-C7-O9 | 117.9 |
| C8-C7-O9 | 59.1 |
| C7-C8-O9 | 59.2 |
| C8-O9-C7 | 61.7 |

O=C[C@H](O)/C=C/CF

| bond | length (Å) |
| --- | --- |
| O1=C2 | 1.207 |
| C2-C3 | 1.514 |
| C3-O4 | 1.396 |
| C3-C5 | 1.504 |
| C5=C6 | 1.328 |
| C6-C7 | 1.489 |
| C7-F8 | 1.384 |
| C2-H9 | 1.101 |
| C3-H10 | 1.100 |
| O4-H11 | 0.967 |
| C5-H12 | 1.083 |
| C6-H13 | 1.083 |
| C7-H14 | 1.091 |
| C7-H15 | 1.091 |

| angle | value (degrees) |
| --- | --- |
| O1-C2-C3 | 121.5 |
| C2-C3-O4 | 110.1 |
| C2-C3-C5 | 109.2 |
| O4-C3-C5 | 112.9 |
| C3-C5-C6 | 123.0 |
| C5-C6-C7 | 123.9 |
| C6-C7-F8 | 111.4 |

O=C/C=C/[C@H](O)C(=O)O

| bond | length (Å) |
| --- | --- |
| O1=C2 | 1.210 |
| C2-C3 | 1.469 |
| C3=C4 | 1.335 |
| C4-C5 | 1.503 |
| C5-O6 | 1.395 |
| C5-C7 | 1.519 |
| C7=O8 | 1.202 |
| C7-O9 | 1.337 |
| C2-H10 | 1.106 |
| C3-H11 | 1.080 |
| C4-H12 | 1.085 |
| C5-H13 | 1.096 |
| O6-H14 | 0.965 |
| O9-H15 | 0.966 |

| angle | value (degrees) |
| --- | --- |
| O1-C2-C3 | 124.0 |
| C2-C3-C4 | 119.7 |
| C3-C4-C5 | 123.7 |
| C4-C5-O6 | 112.6 |
| C4-C5-C7 | 109.9 |
| O6-C5-C7 | 109.6 |
| C5-C7-O8 | 123.0 |
| C5-C7-O9 | 112.6 |
| O8-C7-O9 | 124.4 |